## Bond dissociation enthalpies of Fc1cccc(CCBr)c1, calculated (gas phase, 298.15 K, ±0.5 kcal/mol)

bond: radicals formed | bond dissociation enthalpy (kcal/mol)
C-Br: [CH2]Cc1cccc(F)c1 + bromine atom ([Br]) | 71.5
C-C: [CH2]c1cccc(F)c1 + [CH2]Br | 77.8
C-H: Fc1cccc([CH]CBr)c1 + hydrogen atom ([H]) | 86.9
C-H: Fc1cccc(C[CH]Br)c1 + hydrogen atom ([H]) | 99.3
C-C: Fc1c[c]ccc1 + [CH2]CBr | 100.9
C-H: Fc1c[c]cc(CCBr)c1 + hydrogen atom ([H]) | 113.1
C-H: Fc1cc[c]c(CCBr)c1 + hydrogen atom ([H]) | 113.7
C-H: Fc1[c]c(CCBr)ccc1 + hydrogen atom ([H]) | 115.3
C-H: Fc1[c]ccc(CCBr)c1 + hydrogen atom ([H]) | 115.6
C-F: fluorine atom ([F]) + BrCCc1c[c]ccc1 | 126.4